Conformers, computed (gas phase, atoms numbered as in the SMILES, hydrogens last, ±0.4 kJ/mol)

**CO[C@@H]1CCSCSC[C@@H]1S(=O)(=O)NC1CC[C@H]2CCC[C@@H]2CC1**

conformer	shape	energy above the lowest (kJ/mol)
1	C1-O2-C3-C4 -159°; C9-C10-S11-O12 -74°; C10-S11-N14-C15 103°; S11-N14-C15-C16 77°	0.00
2	C1-O2-C3-C4 -73°; C9-C10-S11-O12 -50°; C10-S11-N14-C15 83°; S11-N14-C15-C16 -144°	5.44
3	C1-O2-C3-C4 -66°; C9-C10-S11-O12 -175°; C10-S11-N14-C15 -100°; S11-N14-C15-C16 153°	6.00
4	C1-O2-C3-C4 -143°; C9-C10-S11-O12 -53°; C10-S11-N14-C15 -113°; S11-N14-C15-C16 154°	7.37
5	C1-O2-C3-C4 -96°; C9-C10-S11-O12 -39°; C10-S11-N14-C15 85°; S11-N14-C15-C16 -148°	9.27

**CO[C@@H]1CCSCSC[C@@H]1S(=O)(=O)N[C@H]1CC[C@H]2CCC[C@H]2CC1**

conformer	shape	energy above the lowest (kJ/mol)
1	C1-O2-C3-C4 -158°; C9-C10-S11-O12 177°; C10-S11-N14-C15 83°; S11-N14-C15-C16 78°	0.00
2	C1-O2-C3-C4 -80°; C9-C10-S11-O12 179°; C10-S11-N14-C15 -99°; S11-N14-C15-C16 142°	2.12
3	C1-O2-C3-C4 -83°; C9-C10-S11-O12 -173°; C10-S11-N14-C15 87°; S11-N14-C15-C16 95°; hydrogen bond N14-H···O2 2.15 Å	3.30
4	C1-O2-C3-C4 -144°; C9-C10-S11-O12 -78°; C10-S11-N14-C15 -88°; S11-N14-C15-C16 150°	9.71
5	C1-O2-C3-C4 -97°; C9-C10-S11-O12 -90°; C10-S11-N14-C15 -88°; S11-N14-C15-C16 144°	19.51

**CO[C@@H]1CCSCSC[C@H]1S(=O)(=O)NC1CC[C@@H]2CCC[C@H]2CC1**

conformer	shape	energy above the lowest (kJ/mol)
1	C1-O2-C3-C4 -82°; C9-C10-S11-O12 -44°; C10-S11-N14-C15 72°; S11-N14-C15-C16 95°; hydrogen bond N14-H···O2 2.09 Å	0.00
2	C1-O2-C3-C4 -80°; C9-C10-S11-O12 -43°; C10-S11-N14-C15 -112°; S11-N14-C15-C16 153°	7.34
3	C1-O2-C3-C4 -95°; C9-C10-S11-O12 50°; C10-S11-N14-C15 -89°; S11-N14-C15-C16 -88°	7.69
4	C1-O2-C3-C4 -119°; C9-C10-S11-O12 69°; C10-S11-N14-C15 84°; S11-N14-C15-C16 -74°; hydrogen bond N14-H···O2 2.07 Å	12.11
5	C1-O2-C3-C4 -149°; C9-C10-S11-O12 176°; C10-S11-N14-C15 -98°; S11-N14-C15-C16 -92°	12.40

**CO[C@@H]1CCSN1**

conformer	shape	energy above the lowest (kJ/mol)
1	C1-O2-C3-C4 178°	0.00
2	C1-O2-C3-C4 -169°	1.91
3	C1-O2-C3-C4 -84°	12.10
4	C1-O2-C3-C4 50°	21.47

**CO[C@@H]1CCSc2ccc(NO)cc21**

conformer	shape	energy above the lowest (kJ/mol)
1	C1-O2-C3-C4 -171°; C9-C10-N11-O12 159°; C10-N11-O12-H26 124°	0.00
2	C1-O2-C3-C4 -170°; C9-C10-N11-O12 -29°; C10-N11-O12-H26 122°	1.26
3	C1-O2-C3-C4 -77°; C9-C10-N11-O12 -157°; C10-N11-O12-H26 -123°	5.85
4	C1-O2-C3-C4 62°; C9-C10-N11-O12 -155°; C10-N11-O12-H26 -121°	8.06
5	C1-O2-C3-C4 -78°; C9-C10-N11-O12 34°; C10-N11-O12-H26 -124°	8.42

**CO[C@@H]1CCc2c(C[C@@H]3CC[C@@H]4CCSC[C@@H]4C3)nnnc2C1**

conformer	shape	energy above the lowest (kJ/mol)
1	C1-O2-C3-C4 -78°; C6-C7-C8-C9 108°; C7-C8-C9-C10 -68°; C8 on C9 axial; C13 on C12 equatorial; C16 on C17 axial; C11 on C12 axial; C18 on C17 equatorial	0.00
2	C1-O2-C3-C4 -77°; C6-C7-C8-C9 81°; C7-C8-C9-C10 -173°; C8 on C9 axial; C13 on C12 equatorial; C16 on C17 axial; C11 on C12 axial; C18 on C17 equatorial	0.97
3	C1-O2-C3-C4 -75°; C6-C7-C8-C9 -143°; C7-C8-C9-C10 178°; C8 on C9 axial; C13 on C12 equatorial; C16 on C17 axial; C11 on C12 axial; C18 on C17 equatorial	1.86
4	C1-O2-C3-C4 -167°; C6-C7-C8-C9 -164°; C7-C8-C9-C10 -170°	13.08
5	C1-O2-C3-C4 -76°; C6-C7-C8-C9 -105°; C7-C8-C9-C10 -172°	14.87